## Acidities (calculated, gas phase, 298.15 K, ±0.5 kcal/mol)

### CSCCCC=O

ion formed	atom	deprotonation enthalpy (kcal/mol)
CSCC[CH-]C=O	C	358.7

### CSCCCCC(=O)O

ion formed	atom	deprotonation enthalpy (kcal/mol)
CSCCCCC(=O)[O-]	O	340.3
CSCCC[CH-]C(=O)O	C	365.2

### CSCCCCCO

ion formed	atom	deprotonation enthalpy (kcal/mol)
CSCCCCC[O-]	O	369.5